Computed conformers of C#Cc1ocnc1CN[C@@H]1CNC[C@H](O)[C@@H]1C(C)=O (gas phase, atoms numbered as in the SMILES, hydrogens last, from a machine-learned potential, ±0.4 kJ/mol)

| conformer | shape | energy above the lowest (kJ/mol) |
| --- | --- | --- |
| 1 | N6-C7-C8-N9 -60°; C7-C8-N9-C10 -54°; C8-N9-C10-C11 -55°; C13-C14-O15-H32 -81°; C14-C16-C17-C18 48°; N9 on C10 axial; O15 on C14 axial; C17 on C16 equatorial; hydrogen bond N9-H···O19 2.15 Å; hydrogen bond O15-H···N9 1.93 Å | 0.0 |
| 2 | N6-C7-C8-N9 163°; C7-C8-N9-C10 -170°; C8-N9-C10-C11 -63°; C13-C14-O15-H32 -77°; C14-C16-C17-C18 49°; N9 on C10 axial; O15 on C14 axial; C17 on C16 equatorial; hydrogen bond N9-H···O19 2.13 Å; hydrogen bond O15-H···N9 1.97 Å | 2.6 |
| 3 | N6-C7-C8-N9 -58°; C7-C8-N9-C10 -56°; C8-N9-C10-C11 -50°; C13-C14-O15-H32 -76°; C14-C16-C17-C18 46°; N9 on C10 axial; O15 on C14 axial; C17 on C16 equatorial; hydrogen bond N9-H···O19 2.19 Å; hydrogen bond O15-H···N9 1.95 Å | 3.3 |
| 4 | N6-C7-C8-N9 -49°; C7-C8-N9-C10 162°; C8-N9-C10-C11 -147°; C13-C14-O15-H32 -82°; C14-C16-C17-C18 32°; N9 on C10 axial; O15 on C14 axial; C17 on C16 equatorial; hydrogen bond O15-H···N9 1.89 Å | 12.7 |
| 5 | N6-C7-C8-N9 103°; C7-C8-N9-C10 -62°; C8-N9-C10-C11 -109°; C13-C14-O15-H32 -179°; C14-C16-C17-C18 156°; N9 on C10 axial; O15 on C14 axial; C17 on C16 equatorial; hydrogen bond O15-H···O19 1.97 Å | 15.1 |